Computed isomers (gas phase, 298.15 K):

C13H19N5 (±0.3 kcal/mol)

| isomer | ΔH relative to the lowest isomer listed (kcal/mol) |
| --- | --- |
| C(=N/[C@@H]1CCCCN1)/[C@@H]1CCc2ncnnc2C1 | 4.6 |
| C(=N/[C@@H]1CCCCN1)/[C@H]1CCc2ncnnc2C1 | 4.0 |
| C(=N\[C@@H]1CCCCN1)/[C@H]1CCc2ncnnc2C1 | 0.8 |
| C(=N\[C@@H]1CCCCN1)/[C@@H]1CCc2ncnnc2C1 | 0.0 |

C4H5FN2S (±0.4 kcal/mol)

| isomer | ΔH relative to the lowest isomer listed (kcal/mol) |
| --- | --- |
| FCc1cc(S)[nH]n1 | 9.9 |
| CNc1csc(F)n1 | 3.1 |
| NCc1csc(F)n1 | 1.8 |
| CSc1nc(F)c[nH]1 | 0.0 |

C6H10O5S (±0.2 kcal/mol)

| isomer | ΔH relative to the lowest isomer listed (kcal/mol) |
| --- | --- |
| CC(=O)O[C@@H](CC(=O)O)[S@](C)=O | 1.3 |
| CC(=O)O[C@@H](CC(=O)O)[S@@](C)=O | 0.0 |

C13H10F3N3O (±0.9 kcal/mol)

| isomer | ΔH relative to the lowest isomer listed (kcal/mol) |
| --- | --- |
| O=C(Nc1nc[nH]c1C(F)(F)F)c1cccc2c1CC2 | 15.9 |
| CCOc1nc2c(ccc3[nH]ncc32)cc1C(F)(F)F | 1.2 |
| CNc1ccc(OC(F)(F)F)c2c1ncc1c[nH]cc12 | 0.0 |